**Geometry and vibrations (calculated, isolated molecules, Å, at the energy minimum)**

CP(C)c1cccc(-c2ccc(F)cc2)c1, C14H14FP:

Frequencies (harmonic, cm-1): 26, 47, 60, 81, 110, 148, 201, 205, 216, 247, 266, 277, 315, 335, 380, 412, 425, 445, 466, 531, 566, 587, 646, 673, 696, 715, 724, 734, 779, 807, 828, 831, 845, 856, 887, 918, 920, 941, 962, 968, 979, 1001, 1014, 1033, 1058, 1104, 1113, 1136, 1178, 1190, 1266, 1283, 1307, 1314, 1316, 1325, 1328, 1348, 1417, 1454, 1465, 1468, 1477, 1479, 1509, 1555, 1614, 1636, 1641, 1658, 3027, 3030, 3114, 3115, 3128, 3129, 3165, 3176, 3183, 3188, 3190, 3200, 3216, 3217
Zero-point energy: 626.9 kJ/mol
Entropy at 298.15 K (vibrations below 60 cm^-1 counted as 60): 515.5 J/(mol K)
Rotational constants (GHz): 0.962, 0.222, 0.194

30
C14H14FP
C 2.8064 2.4146 -0.1233
P 2.2825 2.1079 1.6121
C 3.1869 0.5350 1.9116
C 0.5886 1.4587 1.3450
C -0.4387 1.9532 2.1489
C -1.7403 1.4819 2.0002
C -2.0278 0.5169 1.0459
C -1.0161 0.0050 0.2264
C -1.3156 -1.0223 -0.7944
C -2.2110 -2.0604 -0.5238
C -2.4938 -3.0324 -1.4752
C -1.8689 -2.9531 -2.7060
F -2.1365 -3.8892 -3.6316
C -0.9777 -1.9423 -3.0155
C -0.7072 -0.9789 -2.0518
C 0.2836 0.4844 0.3919
H 3.8584 2.7001 -0.1259
H 2.2288 3.2413 -0.5340
H 2.6810 1.5402 -0.7625
H 4.2540 0.7480 1.9740
H 3.0178 -0.1997 1.1236
H 2.8682 0.1131 2.8634
H -0.2146 2.7092 2.8899
H -2.5318 1.8760 2.6222
H -3.0450 0.1723 0.9159
H -2.6763 -2.1226 0.4504
H -3.1765 -3.8437 -1.2716
H -0.5190 -1.9123 -3.9924
H -0.0303 -0.1694 -2.2878
H 1.0710 0.0685 -0.2252

C[S@](=O)/C(=C\c1ccc(C(F)(F)F)cc1)C1CC1, C13H13F3OS:

Frequencies (harmonic, cm-1): 6, 17, 31, 36, 47, 75, 113, 153, 158, 188, 209, 226, 238, 271, 321, 342, 357, 398, 411, 431, 448, 486, 520, 578, 584, 596, 616, 648, 670, 693, 750, 772, 794, 836, 846, 856, 857, 876, 908, 932, 952, 970, 979, 994, 1037, 1046, 1057, 1082, 1091, 1107, 1122, 1133, 1150, 1178, 1206, 1207, 1208, 1227, 1248, 1306, 1325, 1337, 1348, 1358, 1414, 1439, 1453, 1469, 1475, 1515, 1555, 1619, 1665, 1688, 3044, 3137, 3141, 3151, 3154, 3161, 3178, 3183, 3200, 3212, 3215, 3231, 3246
Zero-point energy: 613.1 kJ/mol
Entropy at 298.15 K (vibrations below 60 cm^-1 counted as 60): 568.0 J/(mol K)
Rotational constants (GHz): 0.870, 0.161, 0.149

31
C13H13F3OS
C -2.2390 0.1641 2.0223
S -0.6520 -0.6818 2.1037
O -0.3357 -0.8443 3.5437
C 0.3220 0.7220 1.5153
C 0.7664 0.7612 0.2525
C 0.5780 -0.2555 -0.8024
C 0.1305 0.1508 -2.0622
C -0.0438 -0.7678 -3.0881
C 0.2496 -2.1078 -2.8652
C 0.0267 -3.1145 -3.9536
F -1.2077 -3.6370 -3.8989
F 0.8833 -4.1377 -3.8700
F 0.1644 -2.5759 -5.1699
C 0.7212 -2.5255 -1.6253
C 0.8878 -1.6033 -0.6025
C 0.5173 1.7680 2.5418
C 1.2754 3.0307 2.2603
C -0.2144 3.0886 2.4180
H -2.4629 0.3943 0.9819
H -2.9735 -0.5299 2.4244
H -2.1936 1.0652 2.6290
H 1.2995 1.6532 -0.0622
H -0.0871 1.1959 -2.2376
H -0.3944 -0.4439 -4.0571
H 0.9693 -3.5643 -1.4641
H 1.2737 -1.9284 0.3525
H 0.5934 1.3658 3.5427
H 1.8867 3.4183 3.0602
H 1.6815 3.1797 1.2716
H -0.8003 3.2347 1.5222
H -0.6225 3.5250 3.3169

C[S@](=O)[C@@H](C=O)/C=C\Cl, C5H7ClO2S:

Frequencies (harmonic, cm-1): 53, 56, 80, 146, 173, 206, 233, 252, 291, 362, 369, 436, 549, 670, 697, 702, 755, 806, 918, 941, 951, 954, 1031, 1106, 1114, 1166, 1236, 1290, 1332, 1374, 1413, 1451, 1469, 1674, 1767, 3011, 3048, 3072, 3158, 3162, 3190, 3231
Zero-point energy: 298.5 kJ/mol
Entropy at 298.15 K (vibrations below 60 cm^-1 counted as 60): 429.1 J/(mol K)
Rotational constants (GHz): 1.472, 0.874, 0.616

16
C5H7ClO2S
C 2.0087 -0.5998 0.0039
S 1.1579 0.7194 0.8690
O 1.3221 0.4496 2.3153
C -0.5640 0.1795 0.4505
C -1.4622 0.9247 1.4235
O -2.2805 1.7367 1.0703
C -0.8871 0.4768 -0.9660
C -0.9572 -0.4113 -1.9551
Cl -0.6703 -2.1013 -1.7537
H 3.0695 -0.4286 0.1697
H 1.7796 -0.5556 -1.0586
H 1.7058 -1.5507 0.4366
H -0.5921 -0.8859 0.6881
H -1.3013 0.6814 2.4823
H -1.1143 1.5061 -1.2096
H -1.2147 -0.1409 -2.9662

N[C@H](c1c(O)n[nH]c1B(O)OC(=O)O)S(=O)(=O)NC(=O)O, C6H9BN4O9S:

Frequencies (harmonic, cm-1): 20, 28, 41, 54, 60, 70, 77, 87, 106, 144, 152, 184, 208, 223, 244, 267, 289, 304, 328, 341, 354, 366, 377, 392, 442, 462, 491, 533, 540, 551, 578, 582, 586, 617, 632, 657, 700, 710, 732, 760, 772, 775, 785, 799, 817, 824, 897, 937, 1031, 1042, 1089, 1112, 1148, 1156, 1199, 1222, 1233, 1239, 1262, 1285, 1294, 1316, 1366, 1390, 1408, 1435, 1453, 1476, 1486, 1527, 1579, 1631, 1672, 1788, 1828, 3105, 3521, 3612, 3620, 3673, 3677, 3803, 3808, 3818
Zero-point energy: 539.5 kJ/mol
Entropy at 298.15 K (vibrations below 60 cm^-1 counted as 60): 626.3 J/(mol K)
Rotational constants (GHz): 0.316, 0.300, 0.175

30
C6H9BN4O9S
N -0.1179 -1.1610 2.3097
C -0.0195 -0.4230 1.0916
C 1.1728 0.4697 1.0478
C 1.7802 1.1582 2.1153
O 1.4435 1.0556 3.4163
N 2.7612 1.9498 1.7150
N 2.7776 1.7918 0.3807
C 1.8541 0.9192 -0.0785
B 1.6989 0.6411 -1.5905
O 2.3272 1.4313 -2.4728
O 0.9329 -0.4774 -1.9421
C 0.7018 -0.7991 -3.2119
O 1.0739 -0.1818 -4.1825
O 0.0026 -1.9229 -3.2589
S -1.4489 0.6835 0.7981
O -1.6735 1.5196 1.9337
O -1.3560 1.2279 -0.5157
N -2.7490 -0.3763 0.8641
C -3.0288 -1.2912 -0.1231
O -2.2496 -1.6788 -0.9509
O -4.2986 -1.7220 -0.0008
H -0.9560 -1.7230 2.3407
H -0.0800 -0.5558 3.1189
H -0.0482 -1.0861 0.2274
H 1.9916 1.6771 3.9049
H 3.4350 2.3116 -0.1717
H 2.1289 1.1556 -3.3809
H -0.1514 -2.1097 -4.1916
H -3.4840 -0.0971 1.4954
H -4.4209 -2.3868 -0.6877

O[C@H](OCc1ccccc1)[C@H](S)c1ncns1, C11H12N2O2S2:

Frequencies (harmonic, cm-1): 7, 19, 33, 59, 63, 128, 139, 154, 186, 231, 236, 252, 260, 328, 369, 409, 410, 472, 527, 548, 586, 601, 627, 638, 646, 683, 707, 741, 762, 789, 835, 861, 870, 901, 924, 928, 933, 984, 990, 1006, 1018, 1034, 1050, 1077, 1106, 1111, 1146, 1173, 1185, 1198, 1211, 1231, 1243, 1265, 1279, 1308, 1325, 1333, 1354, 1374, 1421, 1434, 1484, 1489, 1519, 1526, 1536, 1635, 1658, 2706, 2990, 3042, 3074, 3103, 3172, 3182, 3192, 3200, 3208, 3232, 3644
Zero-point energy: 576.1 kJ/mol
Entropy at 298.15 K (vibrations below 60 cm^-1 counted as 60): 536.2 J/(mol K)
Rotational constants (GHz): 0.589, 0.226, 0.218

29
C11H12N2O2S2
O 0.6109 0.3646 2.8628
C 0.9270 0.9966 1.6678
O 0.1906 0.5236 0.5756
C -1.1978 0.8136 0.6669
C -1.8595 0.4362 -0.6258
C -1.2232 0.6685 -1.8445
C -1.8559 0.3428 -3.0377
C -3.1326 -0.2113 -3.0260
C -3.7717 -0.4426 -1.8141
C -3.1334 -0.1246 -0.6194
C 2.3967 0.8009 1.2730
S 2.7340 1.8065 -0.2032
C 2.6827 -0.6511 1.0398
N 2.4299 -1.5823 1.9317
C 2.7743 -2.7915 1.4019
N 3.2723 -2.8469 0.1905
S 3.3251 -1.3091 -0.3969
H 1.0042 -0.5222 2.8417
H 0.7305 2.0615 1.8212
H -1.3222 1.8859 0.8623
H -1.6413 0.2665 1.5000
H -0.2281 1.0908 -1.8518
H -1.3522 0.5196 -3.9776
H -3.6212 -0.4677 -3.9552
H -4.7593 -0.8815 -1.7964
H -3.6262 -0.3201 0.3244
H 3.0086 1.1631 2.0969
H 3.9991 2.1038 0.1134
H 2.6390 -3.6935 1.9785